Electron affinities of radicals (calculated, gas phase, 298.15 K, ±2 kJ/mol)

| radical | anion | electron affinity (kJ/mol) |
| --- | --- | --- |
| N#C[CH]C=CC(=O)CCl | N#C[CH-]C=CC(=O)CCl | 281.9 |
| N#CCC=CC(=O)[CH]Cl | N#CCC=CC(=O)[CH-]Cl | 247.7 |
| CC1[CH]C(=O)N(S(C)(=O)=O)C1 | CC1[CH-]C(=O)N(S(C)(=O)=O)C1 | 225.6 |
| [CH2]S(=O)(=O)N1CC(C)CC1=O | [CH2-]S(=O)(=O)N1CC(C)CC1=O | 244.4 |
| CCSc1oc(S[CH]C(=O)O)c(OC)c1OC(C)N | CCSc1oc(S[CH-]C(=O)O)c(OC)c1OC(C)N | 228.1 |
| C=CC1[CH]C(=O)N(S)C1 | C=CC1[CH-]C(=O)N(S)C1 | 193.3 |
| C=CC1CC(=O)N([S])C1 | C=CC1CC(=O)N([S-])C1 | 204.6 |
| [NH]CCOC(=O)C(N)CN | [NH-]CCOC(=O)C(N)CN | 114.3 |
| NCCOC(=O)[C](N)CN | NCCOC(=O)[C-](N)CN | 115.3 |
| [NH]C(CN)C(=O)OCCN | [NH-]C(CN)C(=O)OCCN | 161.5 |
| [NH]CC(N)C(=O)OCCN | [NH-]CC(N)C(=O)OCCN | 131.9 |
| O=C([CH]O)CC(F)F | O=C([CH-]O)CC(F)F | 178.3 |
| [O]CC(=O)CC(F)F | O=C(C[O-])CC(F)F | 267.1 |
| O=C([CH]C(F)F)CO | O=C([CH-]C(F)F)CO | 287.7 |